Relaxed molecules: calculated positions (Å); atoms in no particular order

26
C13H12O
H -2.24 0.56 0.78
H 1.32 -2.42 3.45
C 0.06 -0.52 -1.48
C 0.32 0.93 1.81
H 0.05 1.86 1.34
C -1.67 1.13 -1.68
C 1.73 -0.32 3.31
C 0.48 -0.23 -2.77
H -0.55 -2.34 1.83
C -1.24 1.41 -2.98
C -1.50 -0.18 0.47
H 1.90 -1.50 -2.72
H 2.55 -0.35 4.02
H -2.01 -1.14 0.45
C -1.03 0.16 -0.93
H -2.51 1.67 -1.26
H 0.18 0.95 -4.53
C -0.01 -1.43 2.08
H -1.75 2.17 -3.56
C 1.04 -1.48 2.99
H 1.90 1.79 2.96
C 1.37 0.89 2.72
C -0.17 0.74 -3.53
O 1.54 -0.87 -3.35
C -0.38 -0.23 1.48
H 0.58 -1.26 -0.89

Bonds of each atom but hydrogen, with their lengths:
C3: C8 1.39, C15 1.40, H26 1.08
C4: H5 1.08, C22 1.39, C25 1.39
C6: C10 1.40, C15 1.38, H16 1.08
C7: H13 1.09, C20 1.39, C22 1.39
C8: C3 1.39, C23 1.39, O24 1.37
C10: C6 1.40, H19 1.08, C23 1.38
C11: H1 1.09, H14 1.09, C15 1.52, C25 1.51
C15: C3 1.40, C6 1.38, C11 1.52
C18: H9 1.09, C20 1.39, C25 1.39
C20: H2 1.08, C7 1.39, C18 1.39
C22: C4 1.39, C7 1.39, H21 1.07
C23: C8 1.39, C10 1.38, H17 1.08
O24: C8 1.37, H12 0.96
C25: C4 1.39, C11 1.51, C18 1.39

Aromatic bonds: C3:C8, C3:C15, C4:C22, C4:C25, C6:C10, C6:C15, C7:C20, C7:C22, C8:C23, C10:C23, C18:C20, C18:C25

SMILES: Oc1cccc(Cc2ccccc2)c1

Atoms in the order of the SMILES: O24, C8, C23, C10, C6, C15, C11, C25, C4, C22, C7, C20, C18, C3


29
C10H16O2S
C -0.46 2.41 -1.39
H -2.06 -1.02 0.21
H -1.19 0.52 0.29
H 0.69 -3.37 1.49
C -0.57 0.13 -2.36
H -1.17 1.82 -4.45
H 0.13 2.10 -0.54
C -1.69 2.05 -3.51
C 0.54 -0.17 3.61
H -0.46 -0.49 3.32
O 0.34 1.74 1.81
C -0.65 -0.77 -1.37
O -0.23 -1.19 0.97
C 1.08 -0.71 1.00
C 2.06 -1.79 1.32
C -1.10 -0.54 0.04
H -0.72 3.46 -1.44
H 1.15 -1.02 3.89
H 2.48 -3.79 1.77
H 0.49 0.55 4.42
H -2.65 1.54 -3.56
H -0.41 -1.80 -1.59
S 1.29 0.67 2.22
H -0.29 -0.25 -3.34
H 1.34 -0.22 0.05
H 3.10 -1.47 1.38
H -1.86 3.12 -3.46
C 1.72 -3.05 1.54
C -0.89 1.57 -2.33

Bonds of each atom but hydrogen, with their lengths:
C1: H7 1.08, H17 1.08, C29 1.33
C5: C12 1.34, H24 1.09, C29 1.48
C8: H6 1.10, H21 1.09, H27 1.08, C29 1.50
C9: H10 1.09, H18 1.08, H20 1.08, S23 1.79
O11: S23 1.49
C12: C5 1.34, C16 1.50, H22 1.08
O13: C14 1.40, C16 1.43
C14: O13 1.40, C15 1.49, S23 1.85, H25 1.10
C15: C14 1.49, H26 1.09, C28 1.32
C16: H2 1.09, H3 1.09, C12 1.50, O13 1.43
S23: C9 1.79, O11 1.49, C14 1.85
C28: H4 1.08, C15 1.32, H19 1.09
C29: C1 1.33, C5 1.48, C8 1.50

Double bonds: C1=C29, C5=C12, O11=S23, C15=C28

SMILES: C=C[C@@H](OC/C=C\C(=C)C)[S@](C)=O

Atoms in the order of the SMILES: C28, C15, C14, O13, C16, C12, C5, C29, C1, C8, S23, C9, O11


22
C6H14SSi
Si -0.56 -0.62 0.52
S 1.59 3.05 -2.30
H -1.49 -2.17 2.22
C -0.60 0.91 1.58
H 0.28 -2.17 2.27
H 0.24 0.94 2.27
H -0.57 -3.06 1.00
H 2.88 3.39 -2.36
H -1.99 -1.52 -1.29
H 2.40 1.79 -0.35
H -0.56 1.81 0.97
H -2.95 -0.65 -0.10
H -2.01 0.24 -1.29
H 1.88 -0.56 0.23
C 1.10 0.52 -1.44
H 1.13 -1.57 -1.01
C 1.05 -0.61 -0.47
H 0.50 0.44 -2.34
C -2.01 -0.64 -0.65
C 1.78 1.65 -1.23
H -1.52 0.96 2.17
C -0.59 -2.15 1.60

Bonds of each atom but hydrogen, with their lengths:
Si1: C4 1.86, C17 1.89, C19 1.86, C22 1.87
S2: H8 1.34, C20 1.77
C4: Si1 1.86, H6 1.09, H11 1.09, H21 1.09
C15: C17 1.49, H18 1.08, C20 1.34
C17: Si1 1.89, H14 1.09, C15 1.49, H16 1.10
C19: Si1 1.86, H9 1.09, H12 1.09, H13 1.09
C20: S2 1.77, H10 1.09, C15 1.34
C22: Si1 1.87, H3 1.09, H5 1.10, H7 1.09

Double bond: C15=C20

SMILES: C[Si](C)(C)C/C=C/S

Atoms in the order of the SMILES: C22, Si1, C4, C19, C17, C15, C20, S2